## Geometry and vibrations (calculated, isolated molecules, Å, at the energy minimum)

### C=CCC[C@@H](CC=O)C1CCC1, C11H18O

Harmonic vibrations (cm^-1): 36, 44, 60, 81, 89, 116, 140, 164, 229, 249, 298, 341, 386, 430, 452, 499, 545, 634, 657, 761, 790, 816, 852, 882, 909, 932, 936, 939, 960, 971, 980, 1018, 1022, 1030, 1036, 1073, 1111, 1146, 1151, 1168, 1203, 1226, 1231, 1251, 1258, 1266, 1268, 1272, 1293, 1298, 1318, 1333, 1360, 1367, 1396, 1414, 1427, 1460, 1477, 1482, 1490, 1493, 1504, 1517, 1693, 1773, 2918, 3012, 3019, 3034, 3034, 3039, 3045, 3050, 3062, 3070, 3086, 3108, 3113, 3114, 3131, 3132, 3142, 3233
Zero-point energy: 167.8 kcal/mol
Entropy at 298.15 K (vibrations below 60 cm^-1 counted as 60): 484.6 J/(mol K)
Rotational constants (GHz): 1.115, 0.604, 0.464

30
C=CCC[C@@H](CC=O)C1CCC1
C 1.32 -3.50 0.07
C 1.12 -2.62 -0.91
C 1.86 -1.33 -1.07
C 0.92 -0.12 -1.11
C 0.03 0.04 0.13
C 0.85 0.13 1.43
C 1.86 1.24 1.39
O 3.06 1.07 1.34
C -0.90 1.22 -0.03
C -1.98 1.48 1.04
C -2.95 1.89 -0.08
C -2.04 1.12 -1.07
H 0.76 -4.42 0.13
H 2.07 -3.32 0.83
H 0.36 -2.84 -1.66
H 2.59 -1.22 -0.27
H 2.42 -1.35 -2.01
H 0.26 -0.21 -1.99
H 1.51 0.78 -1.25
H -0.59 -0.86 0.22
H 1.38 -0.81 1.62
H 0.17 0.31 2.26
H 1.45 2.27 1.40
H -0.33 2.14 -0.21
H -1.77 2.20 1.83
H -2.29 0.53 1.50
H -2.91 2.96 -0.27
H -3.99 1.58 -0.00
H -1.88 1.55 -2.06
H -2.37 0.09 -1.18

### C=C[C@@]1(O)C[C@@H](N(CCl)c2ccccc2)[C@@](O)(OCCNN)C1, C16H24ClN3O3

Harmonic vibrations (cm^-1): 27, 44, 66, 77, 79, 88, 99, 108, 121, 141, 150, 173, 200, 217, 234, 243, 265, 270, 283, 298, 316, 340, 365, 370, 391, 395, 420, 427, 435, 479, 490, 517, 538, 581, 592, 600, 624, 629, 640, 660, 706, 708, 772, 773, 798, 816, 821, 841, 845, 857, 881, 910, 930, 944, 952, 971, 983, 999, 1007, 1011, 1014, 1025, 1026, 1041, 1058, 1072, 1082, 1099, 1111, 1116, 1119, 1127, 1149, 1165, 1177, 1187, 1200, 1217, 1232, 1246, 1254, 1264, 1285, 1290, 1302, 1309, 1316, 1329, 1355, 1360, 1376, 1378, 1384, 1391, 1393, 1412, 1421, 1454, 1470, 1484, 1485, 1493, 1506, 1513, 1520, 1539, 1546, 1627, 1649, 1650, 1691, 3024, 3038, 3046, 3063, 3080, 3094, 3105, 3116, 3127, 3142, 3146, 3158, 3184, 3191, 3206, 3212, 3216, 3237, 3246, 3316, 3437, 3483, 3519, 3806
Zero-point energy: 249.6 kcal/mol
Entropy at 298.15 K (vibrations below 60 cm^-1 counted as 60): 645.1 J/(mol K)
Rotational constants (GHz): 0.369, 0.184, 0.176

47
C=C[C@@]1(O)C[C@@H](N(CCl)c2ccccc2)[C@@](O)(OCCNN)C1
C -3.67 3.54 -2.12
C -2.90 2.87 -1.27
C -1.88 1.84 -1.65
O -1.73 1.73 -3.07
C -0.51 2.13 -1.01
C 0.16 0.76 -0.99
N 1.42 0.70 -0.27
C 1.87 1.78 0.49
Cl 1.35 1.81 2.29
C 2.16 -0.50 -0.23
C 2.04 -1.46 -1.24
C 2.78 -2.63 -1.19
C 3.66 -2.88 -0.15
C 3.80 -1.92 0.85
C 3.06 -0.75 0.82
C -0.99 -0.14 -0.45
O -0.88 -1.49 -0.73
O -1.01 0.11 0.94
C -1.86 -0.72 1.72
C -1.08 -1.16 2.95
N 0.27 -1.63 2.69
N 0.26 -2.61 1.59
C -2.24 0.42 -1.15
H -4.39 4.26 -1.77
H -3.62 3.35 -3.19
H -2.99 3.05 -0.20
H -1.48 2.60 -3.40
H 0.04 2.88 -1.59
H -0.65 2.49 0.00
H 0.32 0.45 -2.02
H 1.50 2.72 0.12
H 2.95 1.79 0.56
H 1.34 -1.31 -2.05
H 2.66 -3.35 -1.99
H 4.23 -3.79 -0.11
H 4.47 -2.09 1.68
H 3.15 -0.05 1.64
H -0.39 -1.93 0.00
H -2.75 -0.15 2.03
H -2.19 -1.57 1.13
H -1.65 -1.95 3.46
H -0.97 -0.33 3.64
H 0.77 -0.84 2.30
H 1.25 -2.82 1.43
H -0.11 -3.46 2.00
H -3.08 0.43 -0.46
H -2.49 -0.19 -2.01

### C=C[C@@]1(O)C[C@H](N(CCl)c2ccccc2)[C@@](O)(OCCNN)C1, C16H24ClN3O3

Harmonic vibrations (cm^-1): 26, 31, 43, 49, 64, 68, 87, 95, 111, 124, 135, 149, 191, 224, 247, 269, 274, 282, 296, 302, 306, 330, 360, 378, 407, 418, 429, 442, 477, 492, 509, 533, 556, 564, 574, 593, 621, 627, 646, 680, 709, 719, 738, 777, 805, 810, 828, 860, 867, 869, 911, 912, 924, 932, 949, 965, 991, 1004, 1004, 1014, 1016, 1019, 1024, 1039, 1048, 1051, 1060, 1096, 1107, 1111, 1131, 1141, 1146, 1172, 1175, 1182, 1187, 1204, 1213, 1249, 1260, 1269, 1274, 1292, 1301, 1316, 1324, 1326, 1331, 1344, 1360, 1366, 1384, 1404, 1406, 1411, 1460, 1472, 1482, 1482, 1490, 1496, 1498, 1501, 1504, 1527, 1542, 1629, 1651, 1676, 1697, 2998, 3042, 3051, 3064, 3081, 3095, 3116, 3125, 3128, 3142, 3146, 3163, 3180, 3188, 3203, 3208, 3210, 3226, 3256, 3337, 3463, 3487, 3578, 3744
Zero-point energy: 249.7 kcal/mol
Entropy at 298.15 K (vibrations below 60 cm^-1 counted as 60): 656.1 J/(mol K)
Rotational constants (GHz): 0.289, 0.166, 0.153

47
C=C[C@@]1(O)C[C@H](N(CCl)c2ccccc2)[C@@](O)(OCCNN)C1
C -3.87 -2.43 -1.14
C -2.54 -2.37 -1.07
C -1.76 -1.18 -0.63
O -2.67 -0.15 -0.28
C -0.81 -1.51 0.57
C 0.57 -0.99 0.16
N 1.48 -0.56 1.22
C 2.81 -0.93 1.03
Cl 3.14 -2.77 1.22
C 1.05 -0.26 2.54
C 1.66 -0.86 3.64
C 1.26 -0.52 4.93
C 0.24 0.40 5.14
C -0.37 0.99 4.04
C 0.03 0.68 2.75
C 0.29 0.04 -0.94
O -0.21 1.22 -0.35
O 1.49 0.28 -1.63
C 1.42 0.82 -2.94
C 1.33 2.34 -2.97
N 0.02 2.83 -2.56
N -0.95 2.53 -3.57
C -0.80 -0.68 -1.73
H -4.37 -3.32 -1.46
H -4.47 -1.57 -0.85
H -1.95 -3.23 -1.35
H -2.12 0.61 -0.07
H -0.77 -2.58 0.77
H -1.21 -1.03 1.45
H 1.08 -1.80 -0.35
H 3.12 -0.75 0.01
H 3.47 -0.46 1.75
H 2.42 -1.61 3.50
H 1.74 -0.99 5.77
H -0.07 0.66 6.14
H -1.16 1.72 4.18
H -0.40 1.17 1.89
H -0.25 1.89 -1.07
H 0.58 0.40 -3.50
H 2.34 0.53 -3.43
H 2.07 2.75 -2.28
H 1.58 2.68 -3.98
H 0.07 3.83 -2.40
H -1.87 2.52 -3.13
H -0.96 3.23 -4.29
H -0.36 -1.52 -2.27
H -1.34 -0.04 -2.44

### O=C(CCc1ccccc1)OC[N+](=O)[O-], C10H11NO4

Harmonic vibrations (cm^-1): 19, 28, 34, 58, 71, 112, 148, 184, 275, 330, 344, 365, 395, 412, 495, 536, 570, 582, 592, 629, 668, 712, 733, 767, 783, 834, 862, 918, 925, 964, 977, 990, 1007, 1020, 1041, 1051, 1100, 1114, 1136, 1172, 1182, 1200, 1210, 1234, 1244, 1304, 1333, 1363, 1374, 1380, 1401, 1418, 1466, 1476, 1488, 1492, 1534, 1632, 1640, 1654, 1827, 3048, 3062, 3106, 3118, 3124, 3164, 3181, 3190, 3198, 3205, 3208
Zero-point energy: 127.8 kcal/mol
Entropy at 298.15 K (vibrations below 60 cm^-1 counted as 60): 493.3 J/(mol K)
Rotational constants (GHz): 1.538, 0.268, 0.253

26
O=C(CCc1ccccc1)OC[N+](=O)[O-]
O -0.12 -1.17 -1.59
C -0.86 -0.29 -1.25
C -1.68 -0.22 0.00
C -1.07 -1.05 1.13
C 0.19 -0.43 1.68
C 1.45 -0.82 1.21
C 2.60 -0.20 1.70
C 2.51 0.80 2.65
C 1.26 1.19 3.13
C 0.11 0.58 2.64
O -1.10 0.81 -2.04
C -0.51 0.75 -3.29
N -1.30 -0.14 -4.23
O -2.29 -0.70 -3.80
O -0.86 -0.20 -5.36
H -2.67 -0.60 -0.26
H -1.79 0.82 0.29
H -1.81 -1.14 1.93
H -0.86 -2.06 0.76
H 1.52 -1.59 0.46
H 3.57 -0.52 1.33
H 3.41 1.27 3.03
H 1.19 1.96 3.88
H -0.86 0.88 3.02
H -0.53 1.74 -3.74
H 0.49 0.33 -3.28

### NS(=O)(=O)c1ccccc1NC(=O)NC1CCC1, C11H15N3O3S

Harmonic vibrations (cm^-1): 20, 39, 56, 73, 86, 90, 109, 148, 163, 194, 221, 244, 279, 292, 337, 346, 391, 419, 436, 450, 483, 504, 525, 548, 560, 579, 624, 663, 674, 687, 738, 752, 764, 776, 796, 806, 882, 889, 900, 920, 936, 965, 983, 991, 1012, 1027, 1062, 1075, 1091, 1096, 1132, 1156, 1178, 1191, 1202, 1218, 1254, 1259, 1269, 1271, 1286, 1305, 1317, 1334, 1347, 1377, 1388, 1467, 1479, 1481, 1493, 1510, 1519, 1586, 1594, 1641, 1649, 1768, 3040, 3057, 3068, 3080, 3127, 3134, 3146, 3191, 3208, 3222, 3254, 3517, 3565, 3628, 3634
Zero-point energy: 166.2 kcal/mol
Entropy at 298.15 K (vibrations below 60 cm^-1 counted as 60): 555.7 J/(mol K)
Rotational constants (GHz): 0.573, 0.286, 0.212

33
NS(=O)(=O)c1ccccc1NC(=O)NC1CCC1
N -0.12 0.27 -3.02
S 0.51 -1.07 -2.31
O 0.90 -2.03 -3.30
O 1.49 -0.55 -1.40
C -0.87 -1.71 -1.43
C -1.46 -2.86 -1.95
C -2.59 -3.38 -1.35
C -3.12 -2.74 -0.23
C -2.53 -1.60 0.30
C -1.38 -1.07 -0.29
N -0.72 0.04 0.23
C -1.18 0.91 1.19
O -2.28 0.86 1.71
N -0.27 1.89 1.52
C 1.12 1.89 1.16
C 1.99 2.99 1.79
C 3.15 1.97 1.86
C 2.10 0.84 1.77
H -0.57 0.06 -3.91
H 0.59 0.98 -3.12
H -1.02 -3.33 -2.81
H -3.05 -4.28 -1.74
H -4.01 -3.13 0.24
H -2.95 -1.11 1.16
H 0.22 0.18 -0.12
H -0.55 2.42 2.32
H 1.24 1.91 0.08
H 1.62 3.23 2.79
H 2.12 3.91 1.23
H 3.76 2.01 0.96
H 3.79 2.00 2.73
H 2.33 -0.04 1.17
H 1.75 0.54 2.76

### C/C(Br)=C/CC(=O)O, C5H7BrO2

Harmonic vibrations (cm^-1): 23, 43, 101, 192, 198, 248, 289, 410, 438, 492, 513, 592, 647, 651, 815, 900, 970, 1010, 1071, 1114, 1135, 1166, 1224, 1271, 1325, 1417, 1427, 1447, 1479, 1498, 1722, 1820, 3042, 3047, 3080, 3116, 3130, 3174, 3774
Zero-point energy: 71.5 kcal/mol
Entropy at 298.15 K (vibrations below 60 cm^-1 counted as 60): 405.6 J/(mol K)
Rotational constants (GHz): 2.764, 0.605, 0.499

15
C/C(Br)=C/CC(=O)O
C 2.73 -0.40 0.05
C 1.32 -0.50 -0.43
Br 1.10 -1.55 -2.00
C 0.26 0.06 0.14
C -1.14 -0.04 -0.34
C -2.12 0.69 0.53
O -1.85 1.32 1.52
O -3.37 0.57 0.07
H 3.14 -1.39 0.27
H 3.37 0.04 -0.72
H 2.78 0.21 0.95
H 0.43 0.65 1.04
H -1.47 -1.08 -0.41
H -1.24 0.35 -1.36
H -3.94 1.06 0.67